## Computed heats of reaction (isolated molecules, 298.15 K, machine-learned potential, ±3 kJ/mol)

reaction: reaction enthalpy (kJ/mol) | ΔG (kJ/mol)
CC(C)(C)c1ncc(CO)cn1 + C (methane) -> CC(C)C (isobutane) + Cc1ncc(CO)cn1: 17.2 | 5.9
CC(C)(C)c1ncc(CO)cn1 + C (methane) -> CO (methanol) + Cc1cnc(C(C)(C)C)nc1: 17.6 | 7.4
CC(C)(C)c1ncc(CO)cn1 + ClCl (chlorine) -> CC(C)(C)c1ncc(CO)c(Cl)n1 + Cl (hydrogen chloride): -134.1 | -130.6
CC(C)(C)c1ncc(CO)cn1 + O[N+](=O)[O-] (nitric acid) -> CC(C)(C)c1ncc(CO)c([N+](=O)[O-])n1 + O (water): -119.2 | -109.9
CC(C)(C)c1ncc(CO)cn1 + ClCl (chlorine) -> CC(C)(C)c1ncc(C(O)Cl)cn1 + Cl (hydrogen chloride): -133.8 | -129.9
CC(C)(C)c1ncc(CO)cn1 -> CC(C)(C)c1ncc(C=O)cn1 + [H][H] (hydrogen): 65.0 | 29.7
CC(C)(C)c1ncc(CO)cn1 + ClCl (chlorine) -> CC(C)(CCl)c1ncc(CO)cn1 + Cl (hydrogen chloride): -122.4 | -119.2
C=Cc1ccc(Cl)nn1 + ClCl (chlorine) -> C=Cc1cc(Cl)c(Cl)nn1 + Cl (hydrogen chloride): -111.2 | -108.8
C=Cc1ccc(Cl)nn1 + Br (hydrogen bromide) -> Clc1ccc(CCBr)nn1: -66.7 | -21.0
C=Cc1ccc(Cl)nn1 + ClCl (chlorine) -> C=Cc1nnc(Cl)cc1Cl + Cl (hydrogen chloride): -113.9 | -111.9
C=Cc1ccc(Cl)nn1 + O (water) -> CC(O)c1ccc(Cl)nn1: -47.2 | 0.7
C=Cc1ccc(Cl)nn1 + O[N+](=O)[O-] (nitric acid) -> C=Cc1nnc(Cl)cc1[N+](=O)[O-] + O (water): -89.5 | -84.3
C=Cc1ccc(Cl)nn1 + Br (hydrogen bromide) -> CC(Br)c1ccc(Cl)nn1: -68.5 | -23.2
C=Cc1ccc(Cl)nn1 + Cl (hydrogen chloride) -> ClCCc1ccc(Cl)nn1: -57.6 | -12.8
C=Cc1ccc(Cl)nn1 + BrBr (bromine) -> Clc1ccc(C(Br)CBr)nn1: -107.7 | -59.4
COc1nc(N)c[nH]1 + O[N+](=O)[O-] (nitric acid) -> COc1nc(N)c([N+](=O)[O-])[nH]1 + O (water): -157.9 | -150.1
COc1nc(N)c[nH]1 + ClCl (chlorine) -> COc1nc(N)c(Cl)[nH]1 + Cl (hydrogen chloride): -111.6 | -110.6
COc1nc(N)c[nH]1 + ClCl (chlorine) -> Nc1c[nH]c(OCCl)n1 + Cl (hydrogen chloride): -122.3 | -119.7